**Proton affinities, calculated (isolated molecules, 298.15 K, machine-learned potential, ±0.02 eV)**

N#Cc1ccc(C=CC=N)cc1

| ion formed | atom | proton affinity (eV) |
| --- | --- | --- |
| N#Cc1ccc(C=CC=[NH2+])cc1 | N | 9.709 |
| N=CC=Cc1ccc(C#[NH+])cc1 | N | 8.542 |

CC(=O)OC(O)C(=O)Cc1ccc(F)cc1

| ion formed | atom | proton affinity (eV) |
| --- | --- | --- |
| CC(=O)OC(O)C(=[OH+])Cc1ccc(F)cc1 | O | 8.734 |
| CC(=[OH+])OC(O)C(=O)Cc1ccc(F)cc1 | O | 8.622 |
| CC(=O)[OH+]C(O)C(=O)Cc1ccc(F)cc1 | O | 8.018 |

C#CC1CCCCC1=O

| ion formed | atom | proton affinity (eV) |
| --- | --- | --- |
| C#CC1CCCCC1=[OH+] | O | 8.841 |

CC(C)CC(=O)CC(=O)N=[N+]=[N-]

| ion formed | atom | proton affinity (eV) |
| --- | --- | --- |
| CC(C)CC(=[OH+])CC(=O)N=[N+]=[N-] | O | 9.041 |
| CC(C)CC(=O)CC(=[OH+])N=[N+]=[N-] | O | 9.038 |

SC1CCCC(C2CC2)O1

| ion formed | atom | proton affinity (eV) |
| --- | --- | --- |
| SC1CCCC(C2CC2)[OH+]1 | O | 8.888 |

CCc1oc(C(N)=O)cc1CN

| ion formed | atom | proton affinity (eV) |
| --- | --- | --- |
| CCc1oc(C(N)=[OH+])cc1CN | O | 9.495 |
| CCc1oc(C(N)=O)cc1C[NH3+] | N | 9.482 |

CCC(CCO)OC(C)=O

| ion formed | atom | proton affinity (eV) |
| --- | --- | --- |
| CCC(CCO)[OH+]C(C)=O | O | 8.568 |

NCc1nc(CO)c[nH]1

| ion formed | atom | proton affinity (eV) |
| --- | --- | --- |
| NCc1[nH]cc(CO)[nH+]1 | N | 10.227 |
| [NH3+]Cc1nc(CO)c[nH]1 | N | 9.585 |

NCOc1cccc(CO)c1

| ion formed | atom | proton affinity (eV) |
| --- | --- | --- |
| [NH3+]COc1cccc(CO)c1 | N | 9.339 |
| NCOc1cccc(C[OH2+])c1 | O | 8.379 |

C=CC(OC(=O)CC(F)F)C(F)(F)F

| ion formed | atom | proton affinity (eV) |
| --- | --- | --- |
| C=CC(OC(=[OH+])CC(F)F)C(F)(F)F | O | 8.270 |
| C=CC([OH+]C(=O)CC(F)F)C(F)(F)F | O | 7.534 |

COCCN=C=N

| ion formed | atom | proton affinity (eV) |
| --- | --- | --- |
| COCCN=C=[NH2+] | N | 9.220 |
| COCC[NH+]=C=N | N | 9.060 |
| C[OH+]CCN=C=N | O | 8.731 |

CS(=O)(=O)COC(=O)c1cccc(S)c1

| ion formed | atom | proton affinity (eV) |
| --- | --- | --- |
| CS(=O)(=O)COC(=[OH+])c1cccc(S)c1 | O | 8.780 |
| CS(=O)(=[OH+])COC(=O)c1cccc(S)c1 | O | 8.669 |
| CS(=O)(=O)COC(=O)c1cccc([SH2+])c1 | S | 8.015 |
| CS(=O)(=O)C[OH+]C(=O)c1cccc(S)c1 | O | 7.865 |